**Deprotonation enthalpy by substituent (computed, isolated molecules, 298.15 K, ±0.02 eV)**

substituent: molecule, product, deprotonation enthalpy (eV)
formyl: O=CCOCCc1ccccc1, O=C[CH-]OCCc1ccccc1, 15.448
acetyl: CC(=O)COCCc1ccccc1, CC(=O)[CH-]OCCc1ccccc1, 15.757
methylsulfonyl: CS(=O)(=O)COCCc1ccccc1, CS(=O)(=O)[CH-]OCCc1ccccc1, 15.896
methoxycarbonyl: COC(=O)COCCc1ccccc1, COC(=O)[CH-]OCCc1ccccc1, 16.005
carbamoyl: NC(=O)COCCc1ccccc1, NC(=O)[CH-]OCCc1ccccc1, 16.253